## Enthalpies of isomers, computed (isolated molecules, 298.15 K)

### C17H24N2O (±1.3 kJ/mol)

| isomer | ΔH relative to the lowest isomer listed (kJ/mol) |
| --- | --- |
| CO[C@H]1C[C@H]2CC[C@@H]2[C@H]1N(C)C/C=C/c1ccccn1 | 77 |
| CO[C@H]1C[C@H]2CC[C@H]2[C@H]1N(C)C/C=C\c1ccccn1 | 0 |
| CO[C@H]1C[C@H]2CC[C@H]2[C@@H]1N(C)C/C=C\c1ccccn1 | 5 |
| CO[C@H]1C[C@H]2CC[C@@H]2[C@H]1N(C)C/C=C\c1ccccn1 | 84 |

### C8H11NO3S (±2 kJ/mol)

| isomer | ΔH relative to the lowest isomer listed (kJ/mol) |
| --- | --- |
| C=C[C@H](CC#N)OC(=O)C[S@@](C)=O | 124 |
| C=C[C@H](S/C=C\NC(C)=O)C(=O)O | 0 |
| CS(=O)(=O)[C@@H]1C=C[C@H](C(N)=O)C=C1 | 28 |

### C8H13NO2 (±0.9 kJ/mol)

| isomer | ΔH relative to the lowest isomer listed (kJ/mol) |
| --- | --- |
| O=C(O)[C@H]1C[C@H]2CCN[C@@H]2C1 | 45 |
| O=C(O)[C@H]1C[C@H]2CCN[C@H]2C1 | 1 |
| O=C(O)[C@H]1C[C@@H]2CCN[C@H]2C1 | 46 |
| O=C(O)[C@H]1C[C@@H]2CCN[C@@H]2C1 | 0 |

### C17H23N3O2Si (±1.4 kJ/mol)

| isomer | ΔH relative to the lowest isomer listed (kJ/mol) |
| --- | --- |
| C#CNC(=O)c1ccc(NC(=O)[C@H]2CC[C@@H]([Si](C)(C)C)C2)cn1 | 0 |
| C#CNC(=O)c1ccc(NC(=O)[C@H]2CC[C@H]([Si](C)(C)C)C2)cn1 | 0 |

### C11H19NO2 (±1 kJ/mol)

| isomer | ΔH relative to the lowest isomer listed (kJ/mol) |
| --- | --- |
| CC(=O)[C@H]1N[C@H]2CCCCC[C@@H]2CO1 | 0 |
| CC(=O)[C@H]1N[C@@H]2CCCCC[C@@H]2CO1 | 19 |
| CC(=O)[C@H]1N[C@@H]2CCCCC[C@H]2CO1 | 8 |
| CC(=O)[C@H]1N[C@H]2CCCCC[C@H]2CO1 | 8 |

### C5H6FNO3 (±0.8 kJ/mol)

| isomer | ΔH relative to the lowest isomer listed (kJ/mol) |
| --- | --- |
| NC(=O)[C@H]1C[C@@H](F)C(=O)O1 | 0 |
| NC(=O)[C@H]1C[C@H](F)C(=O)O1 | 0 |